**Conformers of CP(C)[C@H]1N[C@@H]1c1ccccc1 (computed, isolated molecules, atoms numbered as in the SMILES, hydrogens last, ±0.4 kJ/mol)**

conformer: shape | relative energy (kJ/mol)
1: C1-P2-C4-N5 -164°; N5-C6-C7-C8 167° | 0.00
2: C1-P2-C4-N5 -38°; N5-C6-C7-C8 -112° | 11.16
3: C1-P2-C4-N5 84°; N5-C6-C7-C8 -122° | 13.24
4: C1-P2-C4-N5 -149°; N5-C6-C7-C8 -117° | 16.23